**Conformers, calculated (gas phase, atoms numbered as in the SMILES, hydrogens last, ±0.4 kJ/mol)**

C[S@](=O)/C(O)=C\C(=O)Cc1ccc(Cl)cc1

conformer	shape	ΔE (kJ/mol)
1	C1-S2-C4-O5 102°; S2-C4-O5-H20 2°; C4-C6-C7-O8 7°; C6-C7-C9-C10 -73°; C7-C9-C10-C11 111°; hydrogen bond O5-H···O3 1.69 Å	0.00
2	C1-S2-C4-O5 101°; S2-C4-O5-H20 2°; C4-C6-C7-O8 8°; C6-C7-C9-C10 -69°; C7-C9-C10-C11 -68°; hydrogen bond O5-H···O3 1.69 Å	0.07
3	C1-S2-C4-O5 101°; S2-C4-O5-H20 2°; C4-C6-C7-O8 8°; C6-C7-C9-C10 -143°; C7-C9-C10-C11 111°; hydrogen bond O5-H···O3 1.68 Å	3.76

COP(=O)(OC)O/C=C/CN(C)C

conformer	shape	ΔE (kJ/mol)
1	C1-O2-P3-O4 46°; O2-P3-O5-C6 175°; O2-P3-O7-C8 -99°; P3-O7-C8-C9 171°; C8-C9-C10-N11 -121°	0.00
2	C1-O2-P3-O4 50°; O2-P3-O5-C6 -179°; O2-P3-O7-C8 129°; P3-O7-C8-C9 -180°; C8-C9-C10-N11 -122°	2.00
3	C1-O2-P3-O4 -40°; O2-P3-O5-C6 54°; O2-P3-O7-C8 84°; P3-O7-C8-C9 -160°; C8-C9-C10-N11 121°	4.44
4	C1-O2-P3-O4 37°; O2-P3-O5-C6 171°; O2-P3-O7-C8 -74°; P3-O7-C8-C9 -10°; C8-C9-C10-N11 -120°	4.47
5	C1-O2-P3-O4 45°; O2-P3-O5-C6 -174°; O2-P3-O7-C8 -51°; P3-O7-C8-C9 179°; C8-C9-C10-N11 122°	5.34

COP(=O)(OC)O/C=C\CN(C)C

conformer	shape	ΔE (kJ/mol)
1	C1-O2-P3-O4 45°; O2-P3-O5-C6 -81°; O2-P3-O7-C8 159°; P3-O7-C8-C9 157°; C8-C9-C10-N11 -120°	0.00
2	C1-O2-P3-O4 -49°; O2-P3-O5-C6 -52°; O2-P3-O7-C8 -159°; P3-O7-C8-C9 -165°; C8-C9-C10-N11 122°	1.11
3	C1-O2-P3-O4 -178°; O2-P3-O5-C6 177°; O2-P3-O7-C8 -95°; P3-O7-C8-C9 166°; C8-C9-C10-N11 -123°	1.14
4	C1-O2-P3-O4 -51°; O2-P3-O5-C6 177°; O2-P3-O7-C8 -120°; P3-O7-C8-C9 167°; C8-C9-C10-N11 -120°	2.08
5	C1-O2-P3-O4 -39°; O2-P3-O5-C6 55°; O2-P3-O7-C8 82°; P3-O7-C8-C9 -164°; C8-C9-C10-N11 -117°	5.19